Computed bond dissociation enthalpy by substituent (gas phase, 298.15 K, machine-learned potential, ±2 kJ/mol)

substituent	molecule	product	bond dissociation enthalpy (kJ/mol)
dimethylphosphino	C=C(C)C(=O)C(=O)P(C)C	C=C(C)[C]=O + CP(C)[C]=O	274.5
methoxycarbonyl	C=C(C)C(=O)C(=O)C(=O)OC	C=C(C)[C]=O + COC(=O)[C]=O	294.8
tert-butyl	C=C(C)C(=O)C(=O)C(C)(C)C	C=C(C)[C]=O + CC(C)(C)[C]=O	294.9
H	C=C(C)C(=O)C=O	C=C(C)[C]=O + [CH]=O	297.1
chloromethyl	C=C(C)C(=O)C(=O)CCl	C=C(C)[C]=O + O=[C]CCl	300.0
isopropyl	C=C(C)C(=O)C(=O)C(C)C	C=C(C)[C]=O + CC(C)[C]=O	301.7
4-(trifluoromethyl)phenyl	C=C(C)C(=O)C(=O)c1ccc(C(F)(F)F)cc1	C=C(C)[C]=O + O=[C]c1ccc(C(F)(F)F)cc1	303.0
acetamido	C=C(C)C(=O)C(=O)NC(C)=O	C=C(C)[C]=O + CC(=O)N[C]=O	320.3
hydroxy	C=C(C)C(=O)C(=O)O	C=C(C)[C]=O + O=[C]O	333.8

substituent	molecule	product	bond dissociation enthalpy (kJ/mol)
acetamido	CC(=O)Nc1cc(S)[nH]n1	CC(=O)NC1=N[N]C(S)=C1 + [H]	387.0
hydroxy	Oc1cc(S)[nH]n1	OC1=N[N]C(S)=C1 + [H]	390.1
methoxy	COc1cc(S)[nH]n1	COC1=N[N]C(S)=C1 + [H]	390.8
phenyl	Sc1cc(-c2ccccc2)n[nH]1	SC1=CC(c2ccccc2)=N[N]1 + [H]	396.2
vinyl	C=Cc1cc(S)[nH]n1	C=CC1=N[N]C(S)=C1 + [H]	396.6
tert-butyl	CC(C)(C)c1cc(S)[nH]n1	CC(C)(C)C1=N[N]C(S)=C1 + [H]	402.7
cyclopropyl	Sc1cc(C2CC2)n[nH]1	SC1=CC(C2CC2)=N[N]1 + [H]	402.8
ethynyl	C#Cc1cc(S)[nH]n1	C#CC1=N[N]C(S)=C1 + [H]	403.7
ethyl	CCc1cc(S)[nH]n1	CCC1=N[N]C(S)=C1 + [H]	405.4
methyl	Cc1cc(S)[nH]n1	CC1=N[N]C(S)=C1 + [H]	405.7
2-hydroxyethyl	OCCc1cc(S)[nH]n1	OCCC1=N[N]C(S)=C1 + [H]	406.0
bromo	Sc1cc(Br)n[nH]1	SC1=CC(Br)=N[N]1 + [H]	406.9
fluoro	Fc1cc(S)[nH]n1	FC1=N[N]C(S)=C1 + [H]	407.9
benzyl	Sc1cc(Cc2ccccc2)n[nH]1	SC1=CC(Cc2ccccc2)=N[N]1 + [H]	408.1
H	Sc1ccn[nH]1	SC1=CC=N[N]1 + [H]	413.4
cyano	N#Cc1cc(S)[nH]n1	N#CC1=N[N]C(S)=C1 + [H]	414.3
acetyl	CC(=O)c1cc(S)[nH]n1	CC(=O)C1=N[N]C(S)=C1 + [H]	415.7

substituent	molecule	product	bond dissociation enthalpy (kJ/mol)
dimethylamino	CN(C)c1ccc(O)nn1	CN(C)c1[c]cc(O)nn1 + [H]	458.2
tert-butyl	CC(C)(C)c1ccc(O)nn1	CC(C)(C)c1[c]cc(O)nn1 + [H]	462.3
phenyl	Oc1ccc(-c2ccccc2)nn1	Oc1c[c]c(-c2ccccc2)nn1 + [H]	462.6
vinyl	C=Cc1ccc(O)nn1	C=Cc1[c]cc(O)nn1 + [H]	464.1
isopropyl	CC(C)c1ccc(O)nn1	CC(C)c1[c]cc(O)nn1 + [H]	464.3
methyl	Cc1ccc(O)nn1	Cc1[c]cc(O)nn1 + [H]	465.6
ethyl	CCc1ccc(O)nn1	CCc1[c]cc(O)nn1 + [H]	465.9
amino	Nc1ccc(O)nn1	Nc1[c]cc(O)nn1 + [H]	466.0
cyclopropyl	Oc1ccc(C2CC2)nn1	Oc1c[c]c(C2CC2)nn1 + [H]	467.2
aminomethyl	NCc1ccc(O)nn1	NCc1[c]cc(O)nn1 + [H]	468.2
benzyl	Oc1ccc(Cc2ccccc2)nn1	Oc1c[c]c(Cc2ccccc2)nn1 + [H]	468.2
H	Oc1cccnn1	Oc1c[c]cnn1 + [H]	468.6
hydroxymethyl	OCc1ccc(O)nn1	OCc1[c]cc(O)nn1 + [H]	469.0
mercapto	Oc1ccc(S)nn1	Oc1c[c]c(S)nn1 + [H]	469.4
methylthio	CSc1ccc(O)nn1	CSc1[c]cc(O)nn1 + [H]	469.6
ethynyl	C#Cc1ccc(O)nn1	C#Cc1[c]cc(O)nn1 + [H]	471.8
bromo	Oc1ccc(Br)nn1	Oc1c[c]c(Br)nn1 + [H]	473.5
acetoxy	CC(=O)Oc1ccc(O)nn1	CC(=O)Oc1[c]cc(O)nn1 + [H]	473.9
acetamido	CC(=O)Nc1ccc(O)nn1	CC(=O)Nc1[c]cc(O)nn1 + [H]	474.1
chloro	Oc1ccc(Cl)nn1	Oc1c[c]c(Cl)nn1 + [H]	474.2
methoxy	COc1ccc(O)nn1	COc1[c]cc(O)nn1 + [H]	474.4
trifluoromethyl	Oc1ccc(C(F)(F)F)nn1	Oc1c[c]c(C(F)(F)F)nn1 + [H]	474.7
cyano	N#Cc1ccc(O)nn1	N#Cc1[c]cc(O)nn1 + [H]	474.8
hydroxy	Oc1ccc(O)nn1	Oc1[c]cc(O)nn1 + [H]	475.2
fluoro	Oc1ccc(F)nn1	Oc1c[c]c(F)nn1 + [H]	475.9
methoxycarbonyl	COC(=O)c1ccc(O)nn1	COC(=O)c1[c]cc(O)nn1 + [H]	477.3
formyl	O=Cc1ccc(O)nn1	O=Cc1[c]cc(O)nn1 + [H]	478.2
acetyl	CC(=O)c1ccc(O)nn1	CC(=O)c1[c]cc(O)nn1 + [H]	478.2
nitro	O=[N+]([O-])c1ccc(O)nn1	O=[N+]([O-])c1[c]cc(O)nn1 + [H]	479.0
methylsulfonyl	CS(=O)(=O)c1ccc(O)nn1	CS(=O)(=O)c1[c]cc(O)nn1 + [H]	480.7
carbamoyl	NC(=O)c1ccc(O)nn1	NC(=O)c1[c]cc(O)nn1 + [H]	481.0
carboxy	O=C(O)c1ccc(O)nn1	O=C(O)c1[c]cc(O)nn1 + [H]	482.0